**Deprotonation enthalpies, computed (gas phase, 298.15 K, ±1.9 kJ/mol)**

CC(=O)NCCN:

| ion formed | atom | deprotonation enthalpy (kJ/mol) |
| --- | --- | --- |
| CC(=O)[N-]CCN | N | 1496 |
| [CH2-]C(=O)NCCN | C | 1566 |
| CC(=O)NCC[NH-] | N | 1594 |

CC(=O)OC(N)C[SiH3]:

| ion formed | atom | deprotonation enthalpy (kJ/mol) |
| --- | --- | --- |
| [CH2-]C(=O)OC(N)C[SiH3] | C | 1529 |

CC(=O)OCC(C)N:

| ion formed | atom | deprotonation enthalpy (kJ/mol) |
| --- | --- | --- |
| [CH2-]C(=O)OCC(C)N | C | 1545 |
| CC(=O)OCC(C)[NH-] | N | 1626 |